Geometry and vibrations (calculated, isolated molecules, Å, at the energy minimum)

C[C@@H]1[C@@H](CN)C[C@](OC(F)(F)F)(C(F)F)[C@H]1Cl, C9H13ClF5NO

30
C[C@@H]1[C@@H](CN)C[C@](OC(F)(F)F)(C(F)F)[C@H]1Cl
C 2.124 0.078 -0.671
H 3.160 0.058 -2.440
F -2.423 -2.803 -1.065
H -1.314 1.291 1.447
C 0.611 0.325 1.345
F -0.831 -1.995 -2.258
C 1.190 1.171 2.461
F -3.147 1.180 -0.023
H 0.965 -0.704 1.446
C -0.911 0.285 1.342
H 1.843 -0.967 -0.811
H -0.847 1.607 -1.080
F -0.422 -3.548 -0.828
H -3.365 -0.793 0.174
O -0.848 -1.595 -0.052
H 1.199 1.888 -0.032
H 0.823 2.197 2.397
H 2.881 1.552 -1.869
H 0.919 0.771 3.437
C -0.348 0.652 -0.917
N 2.471 0.633 -1.975
C 0.941 0.827 -0.079
H 2.951 0.096 0.050
C -2.752 -0.074 -0.364
F -2.977 -0.206 -1.692
Cl -1.621 -0.676 2.656
H -0.150 0.217 -1.891
H 2.278 1.198 2.399
C -1.266 -0.214 -0.058
C -1.134 -2.452 -1.045

Harmonic vibrations (cm^-1): 32, 53, 68, 95, 100, 117, 131, 136, 160, 185, 218, 227, 230, 250, 275, 292, 323, 348, 375, 437, 445, 474, 518, 522, 576, 595, 622, 644, 697, 731, 782, 817, 829, 887, 915, 934, 938, 968, 1006, 1065, 1074, 1090, 1111, 1117, 1131, 1148, 1155, 1169, 1202, 1209, 1235, 1254, 1260, 1279, 1286, 1306, 1320, 1329, 1351, 1362, 1379, 1392, 1401, 1418, 1423, 1431, 1498, 1502, 1508, 1519, 1661, 2978, 3027, 3032, 3053, 3071, 3084, 3106, 3110, 3120, 3128, 3165, 3506, 3595
Zero-point energy: 143.7 kcal/mol
Entropy at 298.15 K (vibrations below 60 cm^-1 counted as 60): 552.8 J/(mol K)
Rotational constants (GHz): 0.450, 0.392, 0.310

C[C@@H]1[C@H](CN)C[C@@](OC(F)(F)F)(C(F)F)[C@@H]1Cl, C9H13ClF5NO

30
C[C@@H]1[C@H](CN)C[C@@](OC(F)(F)F)(C(F)F)[C@@H]1Cl
F 2.112 -3.680 0.541
H 0.281 3.372 -0.578
F 0.954 -0.858 -2.315
N -3.313 0.837 -0.411
C 1.307 -1.588 -1.226
F 2.645 -1.434 -1.075
H -1.996 2.521 -0.239
C 0.623 2.672 0.184
H 1.096 -2.635 -1.436
C -0.900 0.727 -0.695
C 1.100 0.186 0.609
H -1.038 0.844 -1.772
C -0.900 -0.772 -0.332
F 2.543 -1.970 1.762
H 0.034 2.827 1.084
O 0.472 -2.226 0.944
Cl 0.508 0.386 2.286
C 0.543 -1.125 0.025
C 1.579 -2.822 1.423
H -1.954 1.346 1.074
H -3.484 1.009 -1.394
H 1.128 1.179 -1.229
H 1.660 2.913 0.417
F 1.230 -3.515 2.491
H -1.507 -0.945 0.555
H -4.085 1.250 0.093
H -1.289 -1.410 -1.122
C -2.049 1.453 -0.008
H 2.182 0.213 0.667
C 0.517 1.245 -0.326

Harmonic vibrations (cm^-1): 53, 60, 81, 88, 103, 129, 155, 166, 178, 212, 221, 234, 247, 265, 284, 294, 316, 341, 411, 440, 466, 488, 499, 545, 563, 605, 634, 662, 685, 730, 792, 799, 845, 864, 875, 925, 940, 985, 990, 1052, 1057, 1094, 1110, 1117, 1122, 1146, 1161, 1177, 1198, 1201, 1220, 1250, 1261, 1279, 1303, 1306, 1316, 1338, 1352, 1357, 1379, 1389, 1395, 1419, 1422, 1431, 1490, 1504, 1509, 1528, 1660, 3004, 3041, 3044, 3061, 3085, 3086, 3114, 3124, 3137, 3140, 3155, 3500, 3589
Zero-point energy: 144.1 kcal/mol
Entropy at 298.15 K (vibrations below 60 cm^-1 counted as 60): 543.5 J/(mol K)
Rotational constants (GHz): 0.626, 0.321, 0.290